**Calculated bond dissociation enthalpy by substituent (gas phase, 298.15 K, ±0.5 kcal/mol)**

substituent	molecule	product	bond dissociation enthalpy (kcal/mol)
formyl	O=CC(O)C(=O)OCF	O=C[CH]O + O=[C]OCF	69.3
methoxycarbonyl	COC(=O)C(O)C(=O)OCF	COC(=O)[CH]O + O=[C]OCF	73.8
ethynyl	C#CC(O)C(=O)OCF	C#C[CH]O + O=[C]OCF	74.9
nitro	O=C(OCF)C(O)[N+](=O)[O-]	O=[C]OCF + O=[N+]([O-])[CH]O	75.0
carbamoyl	NC(=O)C(O)C(=O)OCF	NC(=O)[CH]O + O=[C]OCF	77.5

substituent	molecule	product	bond dissociation enthalpy (kcal/mol)
H	CC(=O)COP(=O)(O)O	C[C]=O + [CH2]OP(=O)(O)O	86.3
methyl	CCC(=O)COP(=O)(O)O	CC[C]=O + [CH2]OP(=O)(O)O	86.5
ethyl	CCCC(=O)COP(=O)(O)O	CCC[C]=O + [CH2]OP(=O)(O)O	86.9
methylthio	CSCC(=O)COP(=O)(O)O	CSC[C]=O + [CH2]OP(=O)(O)O	87.2
methoxycarbonyl	COC(=O)CC(=O)COP(=O)(O)O	COC(=O)C[C]=O + [CH2]OP(=O)(O)O	88.6